Geometry and vibrations, computed (gas phase, Å, at the energy minimum):

C#C[C@@]1(F)C[C@H]1CO, C6H7FO:

15
C6H7FO
H 1.0172 -1.6462 1.5887
H -1.0946 -0.2708 1.7175
H 1.6219 1.9765 -2.5174
F -1.9848 1.3596 -0.0052
C 0.8816 1.5586 -1.8811
C -0.5406 -0.4200 0.8011
H 1.3348 -1.0129 -0.0268
C 0.0225 1.0873 -1.1789
H -2.3687 -1.1639 -0.2324
O 1.6494 0.2628 1.5794
H 1.6330 1.0239 0.9936
C 0.9126 -0.7692 0.9527
H -0.8045 -1.5471 -1.1095
C -1.3232 -0.9432 -0.3802
C -0.9569 0.5046 -0.3016

Frequencies (harmonic, cm-1): 78, 133, 156, 204, 296, 353, 377, 430, 476, 546, 592, 625, 672, 697, 818, 912, 930, 988, 1020, 1052, 1077, 1106, 1156, 1227, 1259, 1324, 1373, 1412, 1439, 1488, 1511, 2178, 3024, 3106, 3152, 3184, 3253, 3460, 3820
Zero-point energy: 304 kJ/mol
Entropy at 298.15 K (vibrations below 60 cm^-1 counted as 60): 369.6 J/(mol K)
Rotational constants (GHz): 2.488, 1.860, 1.379

C#C[C@@]1(F)CC[C@@H](P(C)C)[C@H](C(F)(F)F)S1, C10H13F4PS:

29
C10H13F4PS
F 1.6060 2.4641 0.3260
C -0.1792 0.7499 2.3874
H 1.7697 -0.0168 -0.7147
H -0.2778 0.3865 -3.2588
H -2.0384 -0.6840 -1.6538
H -1.9180 -2.2936 -2.3746
H -0.1499 -1.5715 1.0509
H -2.3754 -1.0350 4.8157
F -0.0316 3.3285 -0.7735
C -1.7531 -0.5260 4.1221
F 1.4390 2.1358 -1.7949
C 0.7419 -0.3040 -0.4742
F 0.2616 1.9244 2.9810
P 0.2899 -1.5366 -1.7938
C -1.5315 -1.6480 -1.5864
H -1.7768 -2.1068 -0.6300
H 1.3837 -0.1855 -3.4908
C 0.7858 -1.0362 0.8716
H 1.5741 -1.7863 0.8236
C 0.7310 2.2426 -0.6568
H 1.8441 0.6158 1.7677
C -1.0500 0.0645 3.3431
H -0.8022 1.0063 -1.2889
C 0.3577 -0.4992 -3.3052
H 0.0338 -1.1091 -4.1479
C 1.0498 -0.0824 2.0256
S -1.2345 1.1336 0.9565
C -0.1051 0.9897 -0.4480
H 1.3553 -0.6209 2.9213

Frequencies (harmonic, cm-1): 39, 58, 65, 70, 104, 129, 148, 174, 175, 203, 207, 216, 236, 257, 281, 285, 336, 348, 358, 394, 425, 470, 481, 515, 552, 566, 578, 630, 656, 678, 680, 690, 729, 769, 785, 826, 861, 877, 884, 889, 922, 964, 985, 1015, 1039, 1083, 1129, 1142, 1147, 1196, 1218, 1250, 1256, 1289, 1304, 1322, 1333, 1342, 1368, 1381, 1394, 1458, 1471, 1472, 1481, 1492, 1498, 2177, 3027, 3029, 3036, 3045, 3060, 3073, 3102, 3111, 3112, 3129, 3130, 3132, 3462
Zero-point energy: 563 kJ/mol
Entropy at 298.15 K (vibrations below 60 cm^-1 counted as 60): 556.4 J/(mol K)
Rotational constants (GHz): 0.572, 0.378, 0.279

C#C[C@@]1(F)CC[C@H](P(C)C)[C@H](C(F)(F)F)S1, C10H13F4PS:

29
C10H13F4PS
H 2.8263 -0.5798 1.7645
H 1.1873 0.3601 -1.8154
C 2.2871 -1.6989 -0.8222
H -3.0702 3.7566 -1.7185
C 0.4681 0.2062 0.2199
S -2.2798 -0.3344 0.4546
C -2.5833 1.5554 -1.4803
F -3.1950 -0.6351 -1.9055
F -1.7491 1.2589 3.0231
H 2.6799 -2.3310 2.0006
H 1.5693 -1.2461 2.8273
C 0.2716 0.5568 -1.2629
H -0.7576 -1.2665 -1.8496
C -2.2256 0.1492 -1.3090
C -2.8281 2.7286 -1.6053
H 1.2792 0.8363 0.5981
H 1.8524 -1.8078 -1.8143
H 2.9666 -0.8443 -0.8154
H -1.0175 1.6719 0.7197
F 0.3960 1.1644 2.8970
F -0.7644 -0.6516 2.9685
H 0.0883 1.6320 -1.3421
C -0.8154 0.6230 0.9565
C -0.7368 0.5889 2.4709
C 2.1205 -1.4002 1.9045
H -0.9335 0.0796 -2.9883
P 0.9810 -1.5862 0.4710
C -0.8814 -0.1858 -1.9312
H 2.8640 -2.6004 -0.6161

Frequencies (harmonic, cm-1): 42, 61, 69, 85, 108, 131, 150, 170, 206, 212, 221, 246, 248, 276, 282, 297, 303, 355, 369, 391, 432, 484, 486, 515, 556, 584, 608, 625, 647, 685, 690, 697, 707, 720, 803, 835, 841, 874, 896, 912, 925, 970, 971, 1026, 1049, 1090, 1113, 1144, 1155, 1193, 1210, 1233, 1254, 1282, 1303, 1318, 1330, 1338, 1374, 1385, 1396, 1467, 1473, 1478, 1483, 1488, 1509, 2171, 3022, 3025, 3030, 3036, 3040, 3049, 3106, 3109, 3112, 3116, 3128, 3160, 3458
Zero-point energy: 564 kJ/mol
Entropy at 298.15 K (vibrations below 60 cm^-1 counted as 60): 549.3 J/(mol K)
Rotational constants (GHz): 0.554, 0.391, 0.284

C#C[C@@]1(F)CC[C@@]2(NC(C)=O)C[C@@H](C(F)(F)F)C[C@H]2C1, C14H17F4NO:

37
C14H17F4NO
C -1.4019 -0.9527 -1.4012
C -0.1492 1.5851 2.0193
C -0.0772 0.8761 -0.4236
H 0.8788 0.3021 3.3834
H -1.8384 1.1872 -1.6790
C 0.5060 -0.4836 0.0090
H 3.1329 -0.7845 -3.3750
C -0.9695 2.2186 3.0553
H 1.3623 -1.9165 -1.2983
C -1.6670 2.7119 3.9045
N 1.4607 -0.9628 -0.9976
H 0.7291 1.5487 -0.7023
H -1.8256 0.9707 0.8696
C -2.8927 -1.1417 -1.3514
H -2.2731 3.1583 4.6532
H -1.1796 2.5306 0.4028
H -1.3686 -1.2530 0.7515
F -3.4763 -0.7720 -2.4977
F -3.4704 -0.4293 -0.3717
H 4.4873 -0.7699 -2.2459
F 0.9899 2.3725 1.8281
C 1.1702 -0.4565 1.3841
O 2.9230 0.7756 -0.9447
H -0.4328 0.6114 -2.5540
C 0.3135 0.2017 2.4576
H -0.4345 -2.4596 -0.1137
C -0.9774 0.5223 -1.6172
H -1.0693 -1.5636 -2.2396
H 1.4174 -1.4780 1.6814
C 2.6107 -0.3244 -1.3618
C -0.8980 1.5191 0.6964
C -0.7113 -1.4049 -0.1033
F -3.2161 -2.4260 -1.1386
C 3.4521 -1.0688 -2.3730
H 3.3658 -2.1498 -2.2776
H -0.5752 -0.3898 2.6851
H 2.1042 0.0953 1.2861

Frequencies (harmonic, cm-1): 24, 43, 53, 60, 68, 80, 101, 126, 144, 174, 196, 210, 214, 276, 292, 308, 323, 366, 380, 393, 398, 423, 444, 466, 500, 521, 542, 557, 561, 578, 608, 629, 643, 649, 682, 698, 703, 754, 778, 800, 857, 885, 923, 942, 962, 969, 979, 1002, 1017, 1035, 1057, 1063, 1069, 1101, 1105, 1133, 1148, 1172, 1181, 1190, 1210, 1222, 1248, 1263, 1276, 1282, 1300, 1309, 1312, 1330, 1332, 1349, 1375, 1388, 1400, 1403, 1412, 1427, 1475, 1480, 1488, 1496, 1497, 1503, 1509, 1541, 1753, 2177, 3043, 3052, 3053, 3057, 3064, 3073, 3084, 3101, 3103, 3115, 3119, 3122, 3126, 3133, 3165, 3461, 3631
Zero-point energy: 776 kJ/mol
Entropy at 298.15 K (vibrations below 60 cm^-1 counted as 60): 592.9 J/(mol K)
Rotational constants (GHz): 0.366, 0.306, 0.193

C#C[C@@]1(F)CCC[C@@](CCO)(O[C@@H]2C[C@@H](C(=O)O)[C@H](C)CN2)C1, C17H26FNO4:

49
C17H26FNO4
H 3.8577 1.0146 -4.6474
H -1.6621 -1.0723 -1.6615
O -0.0248 -0.7091 0.6090
H -2.4712 -1.1714 0.9763
H 0.3835 0.2129 -2.0183
H -2.2034 0.9435 3.4928
H 0.3997 3.6840 1.4953
H 3.3403 -2.1367 -1.6785
H 0.5039 -3.2531 0.5178
H 1.8916 -2.1889 0.4288
H -0.8880 -2.5765 -2.0558
H 0.8998 1.8800 -0.0848
C 2.4791 -2.5228 -2.2280
H -1.5413 -3.2649 0.4309
H -2.7249 -3.2967 -0.8652
H 1.0329 1.2807 1.5623
C -1.3942 1.1021 2.7814
C 3.2345 0.3482 -4.1044
C -0.1330 2.9759 3.8789
H 0.0505 4.0496 3.9062
H 2.2584 -4.2242 -0.9406
C 0.1943 -1.4461 -0.6067
H 0.8385 -3.8745 -1.8999
H -1.9575 3.1715 2.7674
F 0.6887 -1.8143 -3.5935
C 2.5219 -0.4117 -3.4997
C -1.0333 2.5949 2.7122
O -2.5308 3.3783 0.3906
H -1.1336 0.6742 -0.4578
O -0.6821 3.9720 -0.7180
H 2.8568 -3.0647 -3.0945
H -0.5389 0.5277 3.1437
C 1.0015 -0.5742 -1.5826
O -2.9755 -1.7744 0.4060
C -1.3279 3.4335 0.3374
C 1.6778 -1.3285 -2.7265
C -0.6906 0.5428 0.5312
N -1.7827 0.5445 1.4915
C 0.3307 1.6506 0.8140
C 1.6394 -3.4121 -1.3218
H 0.8313 2.4691 3.8044
H -0.5852 2.6867 4.8277
H -1.3650 4.2596 -1.3374
H 1.7988 -0.0943 -1.0115
C -0.3567 2.9075 1.3667
C -1.1287 -1.9188 -1.2216
C 1.0711 -2.6127 -0.1558
C -2.0913 -2.6355 -0.2753
H -2.5600 1.0738 1.1148

Frequencies (harmonic, cm-1): 16, 29, 40, 48, 66, 84, 99, 107, 120, 148, 171, 173, 183, 190, 228, 244, 259, 270, 273, 303, 315, 320, 353, 378, 400, 419, 430, 441, 447, 472, 492, 517, 536, 546, 558, 579, 602, 628, 634, 650, 674, 682, 716, 731, 764, 780, 819, 833, 842, 868, 873, 886, 903, 915, 947, 961, 964, 969, 992, 1002, 1006, 1034, 1044, 1063, 1070, 1081, 1096, 1101, 1111, 1116, 1145, 1147, 1162, 1170, 1188, 1200, 1206, 1218, 1235, 1250, 1254, 1276, 1287, 1299, 1303, 1313, 1328, 1332, 1337, 1351, 1371, 1381, 1382, 1388, 1391, 1392, 1404, 1412, 1415, 1421, 1429, 1458, 1471, 1479, 1481, 1491, 1499, 1504, 1505, 1509, 1513, 1515, 1516, 1802, 2177, 3016, 3026, 3039, 3042, 3044, 3045, 3049, 3056, 3057, 3062, 3064, 3067, 3084, 3096, 3097, 3098, 3106, 3106, 3108, 3111, 3112, 3120, 3462, 3524, 3593, 3766
Zero-point energy: 1106 kJ/mol
Entropy at 298.15 K (vibrations below 60 cm^-1 counted as 60): 653.5 J/(mol K)
Rotational constants (GHz): 0.376, 0.167, 0.142